## Vibrations, computed (isolated molecules, harmonic)

### C#C[C@@H]1CCN(OC(C)=O)C(=O)C1, C9H11NO3

Harmonic vibrations (cm^-1): 46, 74, 95, 112, 127, 131, 136, 202, 281, 312, 353, 372, 422, 431, 455, 505, 548, 601, 611, 647, 656, 657, 686, 774, 836, 876, 917, 960, 1011, 1014, 1037, 1066, 1090, 1114, 1136, 1181, 1220, 1228, 1252, 1276, 1302, 1330, 1342, 1368, 1403, 1406, 1448, 1473, 1482, 1486, 1495, 1532, 1762, 1842, 2176, 3030, 3042, 3056, 3061, 3067, 3104, 3116, 3136, 3148, 3183, 3463
Zero-point energy: 501 kJ/mol
Entropy at 298.15 K (vibrations below 60 cm^-1 counted as 60): 467.0 J/(mol K)
Rotational constants (GHz): 2.057, 0.457, 0.424

### C#C[C@@H]1CCN(SC)C(=O)C1, C8H11NOS

Harmonic vibrations (cm^-1): 43, 66, 98, 132, 167, 179, 205, 271, 300, 324, 357, 423, 442, 545, 570, 604, 651, 653, 656, 723, 728, 819, 874, 916, 973, 981, 987, 998, 1039, 1082, 1124, 1176, 1186, 1240, 1258, 1315, 1329, 1341, 1358, 1370, 1389, 1438, 1462, 1469, 1491, 1494, 1523, 1738, 2171, 3033, 3044, 3049, 3052, 3064, 3106, 3111, 3133, 3137, 3155, 3462
Zero-point energy: 467 kJ/mol
Entropy at 298.15 K (vibrations below 60 cm^-1 counted as 60): 441.6 J/(mol K)
Rotational constants (GHz): 1.499, 0.713, 0.700

### C#CN1CC[C@@H](C(=O)OC)CC1=O, C9H11NO3

Harmonic vibrations (cm^-1): 27, 47, 94, 100, 132, 148, 154, 183, 219, 266, 303, 355, 419, 437, 455, 484, 530, 545, 592, 646, 672, 683, 724, 791, 849, 926, 941, 960, 1018, 1047, 1092, 1128, 1159, 1186, 1188, 1214, 1228, 1248, 1275, 1290, 1310, 1330, 1352, 1372, 1422, 1450, 1473, 1481, 1496, 1497, 1508, 1530, 1761, 1795, 2207, 3033, 3038, 3049, 3065, 3068, 3108, 3119, 3135, 3151, 3184, 3473
Zero-point energy: 503 kJ/mol
Entropy at 298.15 K (vibrations below 60 cm^-1 counted as 60): 473.3 J/(mol K)
Rotational constants (GHz): 2.131, 0.407, 0.358

### C#CN1CC[C@@H](C)CC1=O, C8H11NO

Harmonic vibrations (cm^-1): 64, 100, 139, 164, 227, 245, 281, 350, 409, 434, 439, 472, 539, 561, 606, 665, 671, 696, 826, 889, 936, 969, 982, 1041, 1069, 1134, 1145, 1185, 1193, 1246, 1280, 1293, 1312, 1327, 1350, 1389, 1412, 1418, 1447, 1468, 1492, 1506, 1506, 1528, 1760, 2206, 3012, 3029, 3031, 3032, 3038, 3090, 3104, 3106, 3111, 3116, 3475
Zero-point energy: 464 kJ/mol
Entropy at 298.15 K (vibrations below 60 cm^-1 counted as 60): 405.2 J/(mol K)
Rotational constants (GHz): 2.788, 0.934, 0.724

### C#CN1CC[C@@H](C=C)CC1=O, C9H11NO

Harmonic vibrations (cm^-1): 58, 83, 118, 144, 160, 233, 295, 350, 381, 433, 444, 447, 529, 540, 584, 593, 652, 668, 688, 754, 841, 905, 924, 953, 983, 996, 1025, 1067, 1084, 1115, 1148, 1182, 1227, 1251, 1269, 1314, 1330, 1341, 1365, 1388, 1396, 1452, 1459, 1477, 1495, 1524, 1692, 1757, 2205, 3032, 3044, 3046, 3054, 3095, 3108, 3122, 3135, 3152, 3239, 3474
Zero-point energy: 477 kJ/mol
Entropy at 298.15 K (vibrations below 60 cm^-1 counted as 60): 419.8 J/(mol K)
Rotational constants (GHz): 1.766, 0.903, 0.806